# Calculated proton affinities of CC(=O)OOC(=O)Cc1cccs1 (isolated molecules, 298.15 K, ±0.6 kcal/mol)

ion formed: atom | proton affinity (kcal/mol)
CC(=[OH+])OOC(=O)Cc1cccs1: O | 197.4
CC(=O)OOC(=[OH+])Cc1cccs1: O | 196.6